Electron affinities of radicals, calculated (isolated molecules, 298.15 K, ±0.5 kcal/mol)

| radical | anion | electron affinity (kcal/mol) |
| --- | --- | --- |
| COC(=O)[CH]N=CCSC | COC(=O)[CH-]N=CCSC | 41.6 |
| CO[CH]C(=O)c1cccc(Cl)c1 | CO[CH-]C(=O)c1cccc(Cl)c1 | 44.9 |
| O=C(O)[C]1CCC(SCc2ncon2)OC1 | O=C(O)[C-]1CCC(SCc2ncon2)OC1 | 46.9 |
| [CH2]C(=O)c1cccc(CC=C)c1 | C=CCc1cccc(C([CH2-])=O)c1 | 48.2 |
| [O]Cc1cncc(C2CC2)c1 | [O-]Cc1cncc(C2CC2)c1 | 54.7 |
| [O]c1ccc(CCc2nnsn2)cc1O | [O-]c1ccc(CCc2nnsn2)cc1O | 56.6 |
| [CH2]C(=O)C(C=C)S(C)=O | C=CC(C([CH2-])=O)S(C)=O | 57.6 |
| [O]c1cc(CCc2nnsn2)ccc1O | [O-]c1cc(CCc2nnsn2)ccc1O | 57.7 |
| C=C[C](C(C)=O)S(C)=O | C=C[C-](C(C)=O)S(C)=O | 60.8 |
| COC(=O)c1csc(C[O])n1 | COC(=O)c1csc(C[O-])n1 | 63.3 |
| COC[N]C(=O)c1cccc(N(C)C)c1 | COC[N-]C(=O)c1cccc(N(C)C)c1 | 69.6 |
| [O]C(=O)C1CCC(SCc2ncon2)OC1 | O=C([O-])C1CCC(SCc2ncon2)OC1 | 85.8 |
| N#Cc1nccc([O])n1 | N#Cc1nccc([O-])n1 | 95.9 |
| [O]C(=O)c1cccnc1CO | O=C([O-])c1cccnc1CO | 96.1 |